Electron affinities of radicals, computed (isolated molecules, 298.15 K, machine-learned potential, ±0.02 eV)

| radical | anion | electron affinity (eV) |
| --- | --- | --- |
| [CH2]S(=O)(=O)c1cnco1 | [CH2-]S(=O)(=O)c1cnco1 | 2.723 |
| [CH2]S(=O)c1cnco1 | [CH2-]S(=O)c1cnco1 | 2.272 |